# Bond lengths and angles, calculated (isolated molecules, atoms numbered as in the SMILES, hydrogens last)

## CC(=O)Oc1cc(S)no1

bond: length (Å)
C1-C2: 1.493
C2=O3: 1.193
C2-O4: 1.378
O4-C5: 1.347
C5:C6: 1.355
C6:C7: 1.423
C7-S8: 1.744
C7:N9: 1.309
N9:O10: 1.408
O10:C5: 1.332
C1-H11: 1.083
C1-H12: 1.088
C1-H13: 1.088
C6-H14: 1.070
S8-H15: 1.339

angle: value (degrees)
C1-C2-O3: 127.4
C1-C2-O4: 109.2
O3-C2-O4: 123.4
C2-O4-C5: 119.5
O4-C5-C6: 136.4
O4-C5-O10: 111.3
C6-C5-O10: 112.3
C5-C6-C7: 101.7
C6-C7-S8: 125.3
C6-C7-N9: 113.1
S8-C7-N9: 121.6
C7-N9-O10: 104.9
N9-O10-C5: 107.9

## O=C(O)CC(=O)c1cccc(CO)c1

bond: length (Å)
O1=C2: 1.200
C2-O3: 1.330
C2-C4: 1.527
C4-C5: 1.512
C5=O6: 1.223
C5-C7: 1.486
C7:C8: 1.395
C8:C9: 1.387
C9:C10: 1.390
C10:C11: 1.394
C11-C12: 1.504
C12-O13: 1.415
C11:C14: 1.389
C14:C7: 1.397
O3-H15: 0.980
C4-H16: 1.090
C4-H17: 1.092
C8-H18: 1.080
C9-H19: 1.080
C10-H20: 1.083
C12-H21: 1.094
C12-H22: 1.094
O13-H23: 0.958
C14-H24: 1.079

angle: value (degrees)
O1-C2-O3: 122.3
O1-C2-C4: 119.7
O3-C2-C4: 118.0
C2-C4-C5: 119.4
C4-C5-O6: 121.6
C4-C5-C7: 118.2
O6-C5-C7: 120.2
C5-C7-C8: 118.2
C5-C7-C14: 121.7
C8-C7-C14: 120.1
C7-C8-C9: 119.7
C8-C9-C10: 120.0
C9-C10-C11: 120.7
C10-C11-C12: 119.5

## Cc1ccc(C(=N)CC(C)C)cc1

bond: length (Å)
C1-C2: 1.502
C2:C3: 1.395
C3:C4: 1.388
C4:C5: 1.396
C5-C6: 1.490
C6=N7: 1.279
C6-C8: 1.504
C8-C9: 1.533
C9-C10: 1.523
C9-C11: 1.523
C5:C12: 1.396
C12:C13: 1.389
C13:C2: 1.394
C1-H14: 1.088
C1-H15: 1.089
C1-H16: 1.091
C3-H17: 1.082
C4-H18: 1.082
N7-H19: 1.020
C8-H20: 1.091
C8-H21: 1.093
C9-H22: 1.094
C10-H23: 1.090
C10-H24: 1.092
C10-H25: 1.090
C11-H26: 1.090
C11-H27: 1.092
C11-H28: 1.090
C12-H29: 1.081
C13-H30: 1.082

angle: value (degrees)
C1-C2-C3: 120.9
C1-C2-C13: 121.0
C3-C2-C13: 118.1
C2-C3-C4: 121.0
C3-C4-C5: 120.8
C4-C5-C6: 120.3
C4-C5-C12: 118.2
C6-C5-C12: 121.5
C5-C6-N7: 123.4
C5-C6-C8: 117.9
N7-C6-C8: 118.6
C6-C8-C9: 113.4
C8-C9-C10: 110.9
C8-C9-C11: 109.8

## CN(CS(C)(=O)=O)C(=O)CC#N

bond: length (Å)
C1-N2: 1.459
N2-C3: 1.438
C3-S4: 1.798
S4-C5: 1.762
S4=O6: 1.436
S4=O7: 1.432
N2-C8: 1.359
C8=O9: 1.219
C8-C10: 1.528
C10-C11: 1.461
C11#N12: 1.156
C1-H13: 1.090
C1-H14: 1.084
C1-H15: 1.086
C3-H16: 1.087
C3-H17: 1.090
C5-H18: 1.088
C5-H19: 1.085
C5-H20: 1.085
C10-H21: 1.090
C10-H22: 1.086

angle: value (degrees)
C1-N2-C3: 116.9
C1-N2-C8: 125.6
C3-N2-C8: 117.3
N2-C3-S4: 113.5
C3-S4-C5: 104.7
C3-S4-O6: 107.6
C3-S4-O7: 106.1
C5-S4-O6: 108.3
C5-S4-O7: 108.8
O6-S4-O7: 120.4
N2-C8-O9: 122.6
N2-C8-C10: 117.6
O9-C8-C10: 119.8
C8-C10-C11: 112.7

## CN(C)C[C@H](C#N)CN

bond: length (Å)
C1-N2: 1.455
N2-C3: 1.456
N2-C4: 1.454
C4-C5: 1.535
C5-C6: 1.466
C6#N7: 1.157
C5-C8: 1.534
C8-N9: 1.456
C1-H10: 1.088
C1-H11: 1.100
C1-H12: 1.088
C3-H13: 1.087
C3-H14: 1.088
C3-H15: 1.100
C4-H16: 1.102
C4-H17: 1.092
C5-H18: 1.091
C8-H19: 1.089
C8-H20: 1.097
N9-H21: 1.010
N9-H22: 1.013

angle: value (degrees)
C1-N2-C3: 109.8
C1-N2-C4: 109.3
C3-N2-C4: 111.3
N2-C4-C5: 113.6
C4-C5-C6: 107.5
C4-C5-C8: 113.5
C6-C5-C8: 109.7
C5-C6-N7: 178.5
C5-C8-N9: 110.1

## O=C[C@H](Cc1ccc(C(F)(F)F)cc1)C(F)F

bond: length (Å)
O1=C2: 1.206
C2-C3: 1.518
C3-C4: 1.533
C4-C5: 1.509
C5:C6: 1.396
C6:C7: 1.389
C7:C8: 1.390
C8-C9: 1.499
C9-F10: 1.337
C9-F11: 1.342
C9-F12: 1.337
C8:C13: 1.390
C13:C14: 1.389
C3-C15: 1.514
C15-F16: 1.359
C15-F17: 1.360
C14:C5: 1.396
C2-H18: 1.101
C3-H19: 1.097
C4-H20: 1.089
C4-H21: 1.089
C6-H22: 1.082
C7-H23: 1.080
C13-H24: 1.080
C14-H25: 1.080
C15-H26: 1.089

angle: value (degrees)
O1-C2-C3: 123.4
C2-C3-C4: 113.3
C2-C3-C15: 110.6
C4-C3-C15: 113.1
C3-C4-C5: 114.2
C4-C5-C6: 120.1
C4-C5-C14: 121.2
C6-C5-C14: 118.7
C5-C6-C7: 121.0
C6-C7-C8: 119.6
C7-C8-C9: 120.0
C7-C8-C13: 120.2
C9-C8-C13: 119.7
C8-C9-F10: 111.9